Bond lengths and angles, computed (gas phase, atoms numbered as in the SMILES, hydrogens last)

CC(C)(C)CC(=O)OC(=O)Cc1ccc(N)cc1

bond,length (Å)
C1-C2,1.527
C2-C3,1.528
C2-C4,1.528
C2-C5,1.531
C5-C6,1.501
C6=O7,1.199
C6-O8,1.373
O8-C9,1.391
C9=O10,1.191
C9-C11,1.514
C11-C12,1.506
C12:C13,1.392
C13:C14,1.390
C14:C15,1.395
C15-N16,1.396
C15:C17,1.398
C17:C18,1.386
C18:C12,1.396
C1-H19,1.092
C1-H20,1.091
C1-H21,1.088
C3-H22,1.091
C3-H23,1.088
C3-H24,1.091
C4-H25,1.091
C4-H26,1.091
C4-H27,1.090
C5-H28,1.096
C5-H29,1.092
C11-H30,1.089
C11-H31,1.089
C13-H32,1.082
C14-H33,1.082
N16-H34,1.006
N16-H35,1.006
C17-H36,1.082
C18-H37,1.083

angle,value (degrees)
C1-C2-C3,110.3
C1-C2-C4,109.2
C1-C2-C5,110.5
C3-C2-C4,108.7
C3-C2-C5,111.1
C4-C2-C5,106.9
C2-C5-C6,117.2
C5-C6-O7,128.4
C5-C6-O8,109.6
O7-C6-O8,122.0
C6-O8-C9,119.5
O8-C9-O10,118.5
O8-C9-C11,116.1
O10-C9-C11,125.1

CC(C)CC(=O)OC(=O)CBr

bond,length (Å)
C1-C2,1.523
C2-C3,1.524
C2-C4,1.523
C4-C5,1.499
C5=O6,1.197
C5-O7,1.378
O7-C8,1.379
C8=O9,1.192
C8-C10,1.508
C10-Br11,1.937
C1-H12,1.092
C1-H13,1.089
C1-H14,1.090
C2-H15,1.092
C3-H16,1.090
C3-H17,1.089
C3-H18,1.092
C4-H19,1.094
C4-H20,1.092
C10-H21,1.083
C10-H22,1.082

angle,value (degrees)
C1-C2-C3,110.8
C1-C2-C4,109.7
C3-C2-C4,110.9
C2-C4-C5,113.6
C4-C5-O6,127.1
C4-C5-O7,110.0
O6-C5-O7,122.8
C5-O7-C8,121.1
O7-C8-O9,119.0
O7-C8-C10,118.1
O9-C8-C10,122.7
C8-C10-Br11,111.8

CC(C)CC(=O)OC(=O)CC#N

bond,length (Å)
C1-C2,1.524
C2-C3,1.523
C2-C4,1.523
C4-C5,1.495
C5=O6,1.197
C5-O7,1.382
O7-C8,1.378
C8=O9,1.189
C8-C10,1.521
C10-C11,1.459
C11#N12,1.155
C1-H13,1.092
C1-H14,1.089
C1-H15,1.089
C2-H16,1.092
C3-H17,1.089
C3-H18,1.090
C3-H19,1.092
C4-H20,1.092
C4-H21,1.094
C10-H22,1.087
C10-H23,1.089

angle,value (degrees)
C1-C2-C3,110.9
C1-C2-C4,111.0
C3-C2-C4,109.5
C2-C4-C5,113.6
C4-C5-O6,127.7
C4-C5-O7,110.7
O6-C5-O7,121.7
C5-O7-C8,118.7
O7-C8-O9,120.2
O7-C8-C10,116.8
O9-C8-C10,122.8
C8-C10-C11,113.2
C10-C11-N12,177.9

CC(C)CC(=O)OC(=O)CCCl

bond,length (Å)
C1-C2,1.523
C2-C3,1.524
C2-C4,1.523
C4-C5,1.500
C5=O6,1.190
C5-O7,1.395
O7-C8,1.378
C8=O9,1.193
C8-C10,1.502
C10-C11,1.512
C11-Cl12,1.783
C1-H13,1.092
C1-H14,1.089
C1-H15,1.090
C2-H16,1.092
C3-H17,1.089
C3-H18,1.088
C3-H19,1.092
C4-H20,1.093
C4-H21,1.093
C10-H22,1.090
C10-H23,1.091
C11-H24,1.085
C11-H25,1.084

angle,value (degrees)
C1-C2-C3,110.8
C1-C2-C4,109.6
C3-C2-C4,110.9
C2-C4-C5,113.8
C4-C5-O6,127.6
C4-C5-O7,109.8
O6-C5-O7,122.4
C5-O7-C8,119.2
O7-C8-O9,123.7
O7-C8-C10,110.2
O9-C8-C10,126.1
C8-C10-C11,111.0
C10-C11-Cl12,109.9

CC(C)CC(=O)OC(=O)CCN

bond,length (Å)
C1-C2,1.524
C2-C3,1.523
C2-C4,1.531
C4-C5,1.503
C5=O6,1.190
C5-O7,1.407
O7-C8,1.360
C8=O9,1.202
C8-C10,1.502
C10-C11,1.516
C11-N12,1.461
C1-H13,1.091
C1-H14,1.090
C1-H15,1.089
C2-H16,1.093
C3-H17,1.091
C3-H18,1.089
C3-H19,1.090
C4-H20,1.090
C4-H21,1.089
C10-H22,1.090
C10-H23,1.092
C11-H24,1.094
C11-H25,1.089
N12-H26,1.012
N12-H27,1.010

angle,value (degrees)
C1-C2-C3,111.0
C1-C2-C4,111.1
C3-C2-C4,109.2
C2-C4-C5,114.1
C4-C5-O6,126.1
C4-C5-O7,116.3
O6-C5-O7,117.3
C5-O7-C8,120.8
O7-C8-O9,123.6
O7-C8-C10,110.5
O9-C8-C10,125.8
C8-C10-C11,112.0
C10-C11-N12,109.9

CC(C)CC(=O)OC(=O)CCl

bond,length (Å)
C1-C2,1.524
C2-C3,1.523
C2-C4,1.523
C4-C5,1.498
C5=O6,1.197
C5-O7,1.377
O7-C8,1.377
C8=O9,1.191
C8-C10,1.513
C10-Cl11,1.775
C1-H12,1.089
C1-H13,1.089
C1-H14,1.092
C2-H15,1.092
C3-H16,1.090
C3-H17,1.089
C3-H18,1.092
C4-H19,1.093
C4-H20,1.092
C10-H21,1.085
C10-H22,1.083

angle,value (degrees)
C1-C2-C3,110.8
C1-C2-C4,110.9
C3-C2-C4,109.5
C2-C4-C5,113.7
C4-C5-O6,127.4
C4-C5-O7,110.2
O6-C5-O7,122.4
C5-O7-C8,119.7
O7-C8-O9,119.7
O7-C8-C10,117.7
O9-C8-C10,122.5
C8-C10-Cl11,112.7